# Calculated reaction energies (isolated molecules, 298.15 K, ±0.7 kcal/mol)

reaction: ΔH (kcal/mol); ΔG (kcal/mol)
O=CCS(=O)(=O)NCBr + CN (methylamine) = CN=CCS(=O)(=O)NCBr + O (water): -5.2; -4.3
O=CCS(=O)(=O)NCBr + N (ammonia) = NCNS(=O)(=O)CC=O + Br (hydrogen bromide): 2.8; 3.0
O=CCS(=O)(=O)NCC(=O)O + C (methane) = CCNS(=O)(=O)CC=O + O=CO (formic acid): 8.3; 5.4
O=CCS(=O)(=O)NCC(=O)O + ClCl (chlorine) = O=CC(Cl)S(=O)(=O)NCC(=O)O + Cl (hydrogen chloride): -21.9; -21.8
O=CCS(=O)(=O)NCC(F)(F)F + CN (methylamine) = CN=CCS(=O)(=O)NCC(F)(F)F + O (water): -8.6; -6.3
O=CCS(=O)(=O)NCC(F)(F)F + C (methane) = CC(F)(F)F + CNS(=O)(=O)CC=O: -1.3; -3.3